A relaxed molecule, calculated positions (Å). Atoms in the order of the SMILES, hydrogens last

11
C3H3ClO4
O 0.195 1.249 1.186
C -0.538 0.366 0.810
O -1.762 0.163 1.288
C -0.167 -0.655 -0.242
Cl 0.690 -1.962 0.620
C 0.751 -0.143 -1.358
O 0.651 -0.586 -2.465
O 1.661 0.763 -1.016
H -1.913 0.820 1.982
H -1.050 -1.090 -0.695
H 1.484 1.075 -0.111

Bonds of each atom but hydrogen, with their lengths:
O1: C2 1.208
C2: O1 1.208, O3 1.330, C4 1.512
O3: C2 1.330, H9 0.968
C4: C2 1.512, Cl5 1.785, C6 1.533, H10 1.084
Cl5: C4 1.785
C6: C4 1.533, O7 1.197, O8 1.329
O7: C6 1.197
O8: C6 1.329, H11 0.973

Double bonds: O1=C2, C6=O7

SMILES: O=C(O)C(Cl)C(=O)O